Deprotonation enthalpies (computed, isolated molecules, 298.15 K, ±0.6 kcal/mol)

NCCOC(=O)OCC(F)F:

ion formed: atom | deprotonation enthalpy (kcal/mol)
- [NH-]CCOC(=O)OCC(F)F: N | 385.6

NCCOC(=O)OCF:

- [NH-]CCOC(=O)OCF: N | 386.7

NCOC(=O)OCc1ccc(N)cc1:

- [NH-]c1ccc(COC(=O)OCN)cc1: N | 359.5

Nc1ccc(COC(=O)OC[SiH3])cc1:

- [NH-]c1ccc(COC(=O)OC[SiH3])cc1: N | 359.8

O=C(O)CCOC(=O)OCOc1ccccc1:

- O=C([O-])CCOC(=O)OCOc1ccccc1: O | 338.6